Computed geometry of CS(=O)(=O)[C@@H]1CC[C@@H](S)CC[C@@]1([C@@H](O)c1ccccc1)[N+](=O)[O-], C15H21NO5S2 (gas phase, Å, at the energy minimum)

Rotational constants (GHz): 0.278, 0.193, 0.141

44
C15H21NO5S2
C 1.448 -2.060 -2.310
O -1.937 -3.416 1.418
H 1.300 -0.097 -3.148
H 2.961 4.290 0.745
H 0.727 -0.646 2.389
C -0.701 3.091 0.865
C 0.463 -2.541 0.014
O 1.101 0.075 1.860
H -0.246 -3.298 -1.875
H -2.874 -0.136 2.163
H 1.785 -0.213 -0.505
O -0.667 -1.774 2.766
H 0.219 -3.414 0.615
C 1.934 3.955 0.770
H 2.042 -3.888 -3.718
C 0.900 4.870 0.602
C -0.288 -0.059 -0.104
N -1.481 0.652 -0.740
H 1.121 5.916 0.443
H -3.452 -1.693 2.833
S -1.554 -2.055 1.659
C 0.332 2.168 1.016
C 0.797 -0.684 -2.378
S 1.547 -2.682 -4.019
H 1.359 -2.100 0.446
O -2.571 0.457 -0.214
C 0.016 0.709 1.232
C 1.653 2.610 0.977
H 0.998 1.145 -1.262
O -1.301 1.389 -1.688
H -0.240 -0.782 -2.708
H -1.229 5.141 0.535
C 0.709 -3.038 -1.412
C -0.420 4.436 0.653
H 1.287 -3.962 -1.354
H -3.720 -1.305 1.107
H 2.453 1.900 1.127
C 0.893 0.084 -1.056
H 2.469 -1.934 -1.943
C -3.058 -1.182 1.956
H -1.733 2.763 0.915
H -0.877 0.647 1.857
C -0.712 -1.539 0.114
H -1.451 -1.802 -0.645